**Bond strengths of NC(S)C(=O)OCCO (calculated, gas phase, 298.15 K, some bonds left out, machine-learned potential, ±2 kJ/mol)**

| bond | radicals formed | bond dissociation enthalpy (kJ/mol) |
| --- | --- | --- |
| O-H | NC(S)C(=O)OCC[O] + [H] (hydrogen atom) | 447.7 |
| N-H | [NH]C(S)C(=O)OCCO + [H] (hydrogen atom) | 425.7 |
| C-O | NC(S)[C]=O + [O]CCO | 421.8 |
| C-H | NC(S)C(=O)O[CH]CO + [H] (hydrogen atom) | 418.3 |
| C-O | [CH2]COC(=O)C(N)S + [OH] (hydroxyl radical) | 399.7 |
| C-H | NC(S)C(=O)OC[CH]O + [H] (hydrogen atom) | 382.4 |
| C-C | [CH2]OC(=O)C(N)S + [CH2]O | 370.2 |
| S-H | NC([S])C(=O)OCCO + [H] (hydrogen atom) | 369.8 |
| C-C | N[CH]S + O=[C]OCCO | 347.4 |
| C-H | N[C](S)C(=O)OCCO + [H] (hydrogen atom) | 328.9 |
| C-N | [NH2] (amino radical) + O=C([CH]S)OCCO | 310.1 |
| C-S | N[CH]C(=O)OCCO + [SH] (sulfanyl radical) | 232.9 |